**Computed electron affinities of radicals (gas phase, 298.15 K, ±0.6 kcal/mol)**

| radical | anion | electron affinity (kcal/mol) |
| --- | --- | --- |
| [O]C(=O)CNS(=O)(=O)c1cccc(C(=O)O)c1 | O=C([O-])CNS(=O)(=O)c1cccc(C(=O)O)c1 | 103.4 |
| O=C(O)[CH]NS(=O)(=O)c1cccc(C(=O)O)c1 | O=C(O)[CH-]NS(=O)(=O)c1cccc(C(=O)O)c1 | 55.3 |
| O=C(O)C[N]S(=O)(=O)c1cccc(C(=O)O)c1 | O=C(O)C[N-]S(=O)(=O)c1cccc(C(=O)O)c1 | 94.4 |
| [O]C(=O)c1cccc(S(=O)(=O)NCC(=O)O)c1 | O=C(O)CNS(=O)(=O)c1cccc(C(=O)[O-])c1 | 95.4 |